# Effects of one substituent, calculated (gas phase, 298.15 K, machine-learned potential, ±0.5 kcal/mol)

## Bond dissociation enthalpy

| substituent | molecule | product | bond dissociation enthalpy (kcal/mol) |
| --- | --- | --- | --- |
| methyl | C#CC(C)CCC | C#C[C](C)CCC + [H] | 86.9 |
| ethyl | C#CC(C)CCCC | C#C[C](C)CCCC + [H] | 86.9 |
| methoxycarbonyl | C#CC(C)CCC(=O)OC | C#C[C](C)CCC(=O)OC + [H] | 87.6 |
| methoxy | C#CC(C)CCOC | C#C[C](C)CCOC + [H] | 87.4 |
| phenyl | C#CC(C)CCc1ccccc1 | C#C[C](C)CCc1ccccc1 + [H] | 87.0 |
| fluoro | C#CC(C)CCF | C#C[C](C)CCF + [H] | 87.5 |
| chloro | C#CC(C)CCCl | C#C[C](C)CCCl + [H] | 87.6 |
| dimethylamino | C#CC(C)CCN(C)C | C#C[C](C)CCN(C)C + [H] | 86.2 |
| mercapto | C#CC(C)CCS | C#C[C](C)CCS + [H] | 87.3 |
| bromo | C#CC(C)CCBr | C#C[C](C)CCBr + [H] | 87.8 |
| nitro | C#CC(C)CC[N+](=O)[O-] | C#C[C](C)CC[N+](=O)[O-] + [H] | 87.2 |
| tert-butyl | C#CC(C)CCC(C)(C)C | C#C[C](C)CCC(C)(C)C + [H] | 87.2 |

| substituent | molecule | product | bond dissociation enthalpy (kcal/mol) |
| --- | --- | --- | --- |
| H | COC(=O)OCSC | CO[C]=O + CSC[O] | 98.8 |
| vinyl | C=CCOC(=O)OCSC | C=CCO[C]=O + CSC[O] | 99.6 |
| fluoromethyl | CSCOC(=O)OCCF | CSC[O] + O=[C]OCCF | 99.1 |
| chloromethyl | CSCOC(=O)OCCCl | CSC[O] + O=[C]OCCCl | 100.4 |
| 2-thienyl | CSCOC(=O)OCc1cccs1 | CSC[O] + O=[C]OCc1cccs1 | 99.7 |
| 2-furyl | CSCOC(=O)OCc1ccco1 | CSC[O] + O=[C]OCc1ccco1 | 98.6 |
| phenoxy | CSCOC(=O)OCOc1ccccc1 | CSC[O] + O=[C]OCOc1ccccc1 | 98.6 |
| dimethylphosphino | CSCOC(=O)OCP(C)C | CSC[O] + CP(C)CO[C]=O | 98.1 |

## Hydration of the carbonyl group with O

| substituent | molecule | product | reaction enthalpy (kcal/mol) |
| --- | --- | --- | --- |
| methoxy | CCCC(=O)COC | CCCC(O)(O)COC | -6.8 |
| bromo | CCCC(=O)CBr | CCCC(O)(O)CBr | -7.2 |
| benzyl | CCCC(=O)CCc1ccccc1 | CCCC(O)(O)CCc1ccccc1 | -3.5 |
| tert-butyl | CCCC(=O)CC(C)(C)C | CCCC(O)(O)CC(C)(C)C | -1.8 |
| hydroxy | CCCC(=O)CO | CCCC(O)(O)CO | -5.8 |
| acetoxy | CCCC(=O)COC(C)=O | CCCC(O)(O)COC(C)=O | -6.8 |
| carbamoyl | CCCC(=O)CC(N)=O | CCCC(O)(O)CC(N)=O | -7.5 |
| cyano | CCCC(=O)CC#N | CCCC(O)(O)CC#N | -6.9 |
| trifluoromethyl | CCCC(=O)CC(F)(F)F | CCCC(O)(O)CC(F)(F)F | -5.5 |
| methylthio | CCCC(=O)CSC | CCCC(O)(O)CSC | -6.0 |
| 4-cyanophenyl | CCCC(=O)Cc1ccc(C#N)cc1 | CCCC(O)(O)Cc1ccc(C#N)cc1 | -6.2 |
| methyl | CCCC(=O)CC | CCCC(O)(O)CC | -4.5 |